# Tautomeric equilibria, calculated (gas phase, 298.15 K, ±1.5 to 4 kJ/mol)

tautomer A: tautomer B, ΔH (A to B) (kJ/mol), ΔG (A to B) (kJ/mol)
CNC(N=C1C=NC(=NNc2nccs2)C=N1)C1CCNCC1: CNC(Nc1cnc(N=Nc2nccs2)cn1)C1CCNCC1, -12.0, -12.0
CNC(N=c1cnc(N=Nc2nccs2)c[nH]1)C1CCNCC1: CNC(Nc1cnc(N=Nc2nccs2)cn1)C1CCNCC1, -47.7, -49.7
CNC(N=C1C=NC(=NN=c2[nH]ccs2)C=N1)C1CCNCC1: CNC(Nc1cnc(N=Nc2nccs2)cn1)C1CCNCC1, -53.4, -52.9
CC=C1C=CC(F)=N1: C=Cc1ccc(F)[nH]1, 2.0, 1.5
COC(O)C(=N)S(C)(=O)=O: COC(=O)C(N)S(C)(=O)=O, -96.6, -96.7
COC(O)=C(N)S(C)(=O)=O: COC(=O)C(N)S(C)(=O)=O, -71.5, -72.2
CS(=O)(=O)CN=C(O)OCC#N: CS(=O)(=O)CNC(=O)OCC#N, -60.9, -65.6